Enthalpies of homolysis, calculated (gas phase, 298.15 K, some bonds left out, ±0.02 eV):

CN(C)COC(=O)C(O)C(N)=O

{"bond": "N-H", "radicals_formed": "CN(C)COC(=O)C(O)C([NH])=O + hydrogen atom, [H]", "enthalpy_of_homolysis_ev": 5.038}
{"bond": "O-H", "radicals_formed": "CN(C)COC(=O)C([O])C(N)=O + hydrogen atom, [H]", "enthalpy_of_homolysis_ev": 4.798}
{"bond": "C-N", "radicals_formed": "CN(C)COC(=O)C(O)[C]=O + amino radical, [NH2]", "enthalpy_of_homolysis_ev": 4.424}
{"bond": "C-O", "radicals_formed": "CN(C)C[O] + NC(=O)C(O)[C]=O", "enthalpy_of_homolysis_ev": 4.382}
{"bond": "C-H", "radicals_formed": "CN(C)[CH]OC(=O)C(O)C(N)=O + hydrogen atom, [H]", "enthalpy_of_homolysis_ev": 4.167}
{"bond": "C-H", "radicals_formed": "[CH2]N(C)COC(=O)C(O)C(N)=O + hydrogen atom, [H]", "enthalpy_of_homolysis_ev": 4.097}
{"bond": "C-O", "radicals_formed": "[CH2]N(C)C + NC(=O)C(O)C([O])=O", "enthalpy_of_homolysis_ev": 3.828}
{"bond": "C-O", "radicals_formed": "CN(C)COC(=O)[CH]C(N)=O + hydroxyl radical, [OH]", "enthalpy_of_homolysis_ev": 3.817}
{"bond": "C-N", "radicals_formed": "C[N]C + [CH2]OC(=O)C(O)C(N)=O", "enthalpy_of_homolysis_ev": 3.723}
{"bond": "C-N", "radicals_formed": "methyl radical, [CH3] + C[N]COC(=O)C(O)C(N)=O", "enthalpy_of_homolysis_ev": 3.599}
{"bond": "C-H", "radicals_formed": "CN(C)COC(=O)[C](O)C(N)=O + hydrogen atom, [H]", "enthalpy_of_homolysis_ev": 3.386}
{"bond": "C-C", "radicals_formed": "CN(C)CO[C]=O + NC(=O)[CH]O", "enthalpy_of_homolysis_ev": 3.331}
{"bond": "C-C", "radicals_formed": "CN(C)COC(=O)[CH]O + N[C]=O", "enthalpy_of_homolysis_ev": 3.184}

FC(F)(F)C1COC(C(F)(F)F)C1

{"bond": "C-F", "radicals_formed": "fluorine atom, [F] + F[C](F)C1COC(C(F)(F)F)C1", "enthalpy_of_homolysis_ev": 5.526}
{"bond": "C-F", "radicals_formed": "F[C](F)C1CC(C(F)(F)F)CO1 + fluorine atom, [F]", "enthalpy_of_homolysis_ev": 5.522}
{"bond": "C-H", "radicals_formed": "FC(F)(F)[C]1COC(C(F)(F)F)C1 + hydrogen atom, [H]", "enthalpy_of_homolysis_ev": 4.334}
{"bond": "C-H", "radicals_formed": "FC(F)(F)C1[CH]C(C(F)(F)F)OC1 + hydrogen atom, [H]", "enthalpy_of_homolysis_ev": 4.325}
{"bond": "C-C", "radicals_formed": "F[C](F)F + FC(F)(F)C1C[CH]CO1", "enthalpy_of_homolysis_ev": 4.246}
{"bond": "C-H", "radicals_formed": "FC(F)(F)[C]1CC(C(F)(F)F)CO1 + hydrogen atom, [H]", "enthalpy_of_homolysis_ev": 4.141}
{"bond": "C-H", "radicals_formed": "FC(F)(F)C1[CH]OC(C(F)(F)F)C1 + hydrogen atom, [H]", "enthalpy_of_homolysis_ev": 4.119}
{"bond": "C-C", "radicals_formed": "FC(F)(F)C1C[CH]OC1 + F[C](F)F", "enthalpy_of_homolysis_ev": 4.085}

C=CS(=O)(=O)CCc1ccc(C#N)cc1

{"bond": "C-C", "radicals_formed": "C=CS(=O)(=O)CCc1cc[c]cc1 + [C]#N", "enthalpy_of_homolysis_ev": 5.791}
{"bond": "C-H", "radicals_formed": "C=CS(=O)(=O)CCc1c[c]c(C#N)cc1 + hydrogen atom, [H]", "enthalpy_of_homolysis_ev": 4.966}
{"bond": "C-H", "radicals_formed": "C=CS(=O)(=O)CCc1[c]cc(C#N)cc1 + hydrogen atom, [H]", "enthalpy_of_homolysis_ev": 4.904}
{"bond": "C-H", "radicals_formed": "[CH]=CS(=O)(=O)CCc1ccc(C#N)cc1 + hydrogen atom, [H]", "enthalpy_of_homolysis_ev": 4.845}
{"bond": "C-H", "radicals_formed": "C=[C]S(=O)(=O)CCc1ccc(C#N)cc1 + hydrogen atom, [H]", "enthalpy_of_homolysis_ev": 4.822}
{"bond": "C-C", "radicals_formed": "[CH2]CS(=O)(=O)C=C + N#Cc1cc[c]cc1", "enthalpy_of_homolysis_ev": 4.471}
{"bond": "C-H", "radicals_formed": "C=CS(=O)(=O)[CH]Cc1ccc(C#N)cc1 + hydrogen atom, [H]", "enthalpy_of_homolysis_ev": 4.327}
{"bond": "C-H", "radicals_formed": "C=CS(=O)(=O)C[CH]c1ccc(C#N)cc1 + hydrogen atom, [H]", "enthalpy_of_homolysis_ev": 3.788}
{"bond": "C-C", "radicals_formed": "[CH2]S(=O)(=O)C=C + [CH2]c1ccc(C#N)cc1", "enthalpy_of_homolysis_ev": 3.470}
{"bond": "C-S", "radicals_formed": "vinyl radical, [CH]=C + N#Cc1ccc(CC[S](=O)=O)cc1", "enthalpy_of_homolysis_ev": 3.469}
{"bond": "C-S", "radicals_formed": "C=C[S](=O)=O + [CH2]Cc1ccc(C#N)cc1", "enthalpy_of_homolysis_ev": 3.141}

CC(C)C1CN(C=O)CCO1

{"bond": "C-H", "radicals_formed": "[CH2]C(C)C1CN(C=O)CCO1 + hydrogen atom, [H]", "enthalpy_of_homolysis_ev": 4.410}
{"bond": "C-H", "radicals_formed": "C[C](C)C1CN(C=O)CCO1 + hydrogen atom, [H]", "enthalpy_of_homolysis_ev": 4.262}
{"bond": "C-H", "radicals_formed": "CC(C)C1CN(C=O)C[CH]O1 + hydrogen atom, [H]", "enthalpy_of_homolysis_ev": 4.225}
{"bond": "C-H", "radicals_formed": "CC(C)[C]1CN(C=O)CCO1 + hydrogen atom, [H]", "enthalpy_of_homolysis_ev": 4.188}
{"bond": "C-H", "radicals_formed": "CC(C)C1[CH]N(C=O)CCO1 + hydrogen atom, [H]", "enthalpy_of_homolysis_ev": 4.095}
{"bond": "C-H", "radicals_formed": "CC(C)C1CN([C]=O)CCO1 + hydrogen atom, [H]", "enthalpy_of_homolysis_ev": 4.091}
{"bond": "C-H", "radicals_formed": "CC(C)C1CN(C=O)[CH]CO1 + hydrogen atom, [H]", "enthalpy_of_homolysis_ev": 4.090}
{"bond": "C-N", "radicals_formed": "CC(C)C1C[N]CCO1 + formyl radical, [CH]=O", "enthalpy_of_homolysis_ev": 4.079}
{"bond": "C-C", "radicals_formed": "isopropyl radical, C[CH]C + O=CN1C[CH]OCC1", "enthalpy_of_homolysis_ev": 3.804}

C=CCCC(=O)C=CS

{"bond": "C-H", "radicals_formed": "[CH]=CCCC(=O)C=CS + hydrogen atom, [H]", "enthalpy_of_homolysis_ev": 4.827}
{"bond": "C-H", "radicals_formed": "C=CCCC(=O)[C]=CS + hydrogen atom, [H]", "enthalpy_of_homolysis_ev": 4.796}
{"bond": "C-H", "radicals_formed": "C=[C]CCC(=O)C=CS + hydrogen atom, [H]", "enthalpy_of_homolysis_ev": 4.676}
{"bond": "C-H", "radicals_formed": "C=CCCC(=O)C=[C]S + hydrogen atom, [H]", "enthalpy_of_homolysis_ev": 4.609}
{"bond": "C-C", "radicals_formed": "vinyl radical, [CH]=C + [CH2]CC(=O)C=CS", "enthalpy_of_homolysis_ev": 4.346}
{"bond": "C-C", "radicals_formed": "C=CCC[C]=O + [CH]=CS", "enthalpy_of_homolysis_ev": 4.313}
{"bond": "C-H", "radicals_formed": "C=CC[CH]C(=O)C=CS + hydrogen atom, [H]", "enthalpy_of_homolysis_ev": 3.955}
{"bond": "C-S", "radicals_formed": "[CH]=CC(=O)CCC=C + sulfanyl radical, [SH]", "enthalpy_of_homolysis_ev": 3.905}
{"bond": "C-H", "radicals_formed": "C=C[CH]CC(=O)C=CS + hydrogen atom, [H]", "enthalpy_of_homolysis_ev": 3.792}
{"bond": "C-C", "radicals_formed": "[CH2]CC=C + O=[C]C=CS", "enthalpy_of_homolysis_ev": 3.721}
{"bond": "S-H", "radicals_formed": "C=CCCC(=O)C=C[S] + hydrogen atom, [H]", "enthalpy_of_homolysis_ev": 3.521}
{"bond": "C-C", "radicals_formed": "allyl radical, [CH2]C=C + [CH2]C(=O)C=CS", "enthalpy_of_homolysis_ev": 2.991}

C1CCNCNCC1

{"bond": "C-H", "radicals_formed": "[CH]1CCNCNCC1 + hydrogen atom, [H]", "enthalpy_of_homolysis_ev": 4.214}
{"bond": "N-H", "radicals_formed": "C1CC[N]CNCC1 + hydrogen atom, [H]", "enthalpy_of_homolysis_ev": 4.135}
{"bond": "C-H", "radicals_formed": "[CH]1CCCNCNC1 + hydrogen atom, [H]", "enthalpy_of_homolysis_ev": 4.097}
{"bond": "C-H", "radicals_formed": "[CH]1CCCCNCN1 + hydrogen atom, [H]", "enthalpy_of_homolysis_ev": 3.989}
{"bond": "C-H", "radicals_formed": "[CH]1NCCCCCN1 + hydrogen atom, [H]", "enthalpy_of_homolysis_ev": 3.930}